**Calculated enthalpies of homolysis of C=CCNC(=O)NCNC(C)=O (isolated molecules, 298.15 K, ±2 kJ/mol)**

bond,radicals formed,enthalpy of homolysis (kJ/mol)
C-C,vinyl radical ([CH]=C) + [CH2]NC(=O)NCNC(C)=O,394
C-N,allyl radical ([CH2]C=C) + CC(=O)NCNC([NH])=O,323
C-N,C=CC[NH] + CC(=O)NCN[C]=O,403
C-N,C=CCN[C]=O + CC(=O)NC[NH],408
C-N,C=CCNC([NH])=O + [CH2]NC(C)=O,375
C-N,[CH2]NC(=O)NCC=C + CC([NH])=O,399
C-N,C=CCNC(=O)NC[NH] + acetyl radical (C[C]=O),420
C-C,C=CCNC(=O)NCN[C]=O + methyl radical ([CH3]),374
C-H,[CH]=CCNC(=O)NCNC(C)=O + hydrogen atom ([H]),466
C-H,C=[C]CNC(=O)NCNC(C)=O + hydrogen atom ([H]),457
C-H,C=C[CH]NC(=O)NCNC(C)=O + hydrogen atom ([H]),331
N-H,C=CC[N]C(=O)NCNC(C)=O + hydrogen atom ([H]),436
N-H,C=CCNC(=O)[N]CNC(C)=O + hydrogen atom ([H]),444
C-H,C=CCNC(=O)N[CH]NC(C)=O + hydrogen atom ([H]),397
N-H,C=CCNC(=O)NC[N]C(C)=O + hydrogen atom ([H]),459
C-H,[CH2]C(=O)NCNC(=O)NCC=C + hydrogen atom ([H]),411